Calculated bonds broken and formed (isolated molecules, 298.15 K, bond dissociation enthalpies in kcal/mol, machine-learned potential, ±0.6 kcal/mol)

CCOC(=O)CO + OO -> CO + O=C(CO)OCO
Broken: C-C in CCOC(=O)CO 91.0, O-O in OO 50.1
Formed: C-O in CO 91.8, C-O in O=C(CO)OCO 100.8
ΔH = 141.1 - 192.6 = -51.5 kcal/mol

CC(C)(C)C1NC1c1ccc([N+](=O)[O-])cc1 + CCl -> C + CC(C)(C)C1NC1c1ccc([N+](=O)[O-])cc1Cl
Broken: H-C in CC(C)(C)C1NC1c1ccc([N+](=O)[O-])cc1 113.4, C-Cl in CCl 83.6
Formed: H-C in C 104.7, C-Cl in CC(C)(C)C1NC1c1ccc([N+](=O)[O-])cc1Cl 97.1
ΔH = 197.0 - 201.8 = -4.8 kcal/mol